# Reaction enthalpies from bond strengths (computed, gas phase, 298.15 K, bond dissociation enthalpies in kcal/mol, ±0.6 kcal/mol)

C#CCOc1cccc(C(=O)OC)c1 + CCl (chloromethane) → C (methane) + C#CC(Cl)Oc1cccc(C(=O)OC)c1; broken H-C in C#CCOc1cccc(C(=O)OC)c1 86.7, C-Cl in CCl (chloromethane) 83.6; formed H-C in C (methane) 104.7, C-Cl in C#CC(Cl)Oc1cccc(C(=O)OC)c1 68.4; ΔH 170.3 - 173.1 = -2.8 kcal/mol